Enthalpies of isomers of C9H17NO (computed, isolated molecules, 298.15 K, from a machine-learned potential, ±0.02 eV):

| isomer | relative enthalpy (eV) |
| --- | --- |
| CC[C@H]1CCC[C@@H](C(C)=O)N1 | 0.000 |
| C=C(C)CN(C=O)CC(C)C | 0.347 |
| C=C(C)COC(=N)CC(C)C | 0.717 |
| CCCN(C=O)CC1CCC1 | 0.769 |
| C=CCOC(=N)CC(C)(C)C | 0.804 |
| OC[C@H]1CCC[C@@H](C2CC2)N1 | 1.032 |
| CCCC(=N)OCC1CCC1 | 1.078 |
| CC(C)CC(=N)OCC1CC1 | 1.091 |